Geometry, computed (isolated molecules, Å, at the energy minimum):

48
C15H24N6O3
H 3.5885 -3.7658 -1.2816
C 3.0847 -2.1266 0.0697
C 0.3645 -0.6594 -1.9321
N -0.3028 0.1379 -0.9114
C -0.4943 -1.8688 -2.2783
C 3.9367 -2.7677 -1.0203
H -3.5451 2.3798 -0.1797
H -1.0815 -2.4162 -0.2817
N -1.4855 -0.1194 3.2327
O -1.1847 4.3943 -1.1325
H -0.0484 -2.3463 -3.1533
C -0.5411 -2.8588 -1.1208
O -2.6702 3.0723 2.1269
H -1.0234 0.5995 1.0263
N -1.4347 1.5237 1.0059
H 3.7746 -0.1177 -0.3194
C -2.5852 4.1810 -0.9708
C -2.0646 1.0759 3.2518
H -1.0810 -3.7576 -1.4189
O 1.6410 -1.0340 -1.4749
H -2.8917 2.2088 -1.8157
H 0.8816 -3.8572 0.1788
H 3.9245 -2.1538 -1.9202
C -2.7319 2.6665 -0.8397
H 0.4724 3.4482 -0.4228
H 0.5534 -0.0573 -2.8267
C -2.0937 2.0012 2.0790
H -1.4243 -1.4278 4.8073
H -2.9356 4.6746 -0.0623
C -0.5819 3.5548 -0.1750
H -3.0847 4.5995 -1.8395
H -1.4932 -1.5294 -2.5555
H -0.6895 3.9608 0.8336
N -2.4029 0.3213 5.2088
C -1.3627 2.2163 -0.2579
H 3.0508 -2.8032 0.9300
N -2.6280 1.3582 4.4492
C 1.6337 -1.9214 -0.3498
H 4.6990 -0.9651 0.9244
H -0.4970 1.7353 -2.2244
H 1.3958 -3.7151 -1.5031
H 3.0917 -0.3312 1.2925
H 1.1105 -1.4241 0.4757
C 3.6991 -0.8062 0.5211
N -1.7261 -0.5330 4.4604
H 4.9694 -2.8555 -0.6835
C 0.8820 -3.1971 -0.6909
C -0.6680 1.3056 -1.2311

Structure: CC(C)[C@@H]1CCC[C@@H](/N=C/[C@]2(NC(=O)c3nn[nH]n3)CCOC2)O1